Deprotonation enthalpies (calculated, isolated molecules, 298.15 K, machine-learned potential, ±0.5 kcal/mol)

CC(=O)COC(=O)C(O)C=O:

ion formed: atom, deprotonation enthalpy (kcal/mol)
CC(=O)COC(=O)[C-](O)C=O: C, 329.8
[CH2-]C(=O)COC(=O)C(O)C=O: C, 345.1
CC(=O)[CH-]OC(=O)C(O)C=O: C, 345.6
CC(=O)COC(=O)C([O-])C=O: O, 352.8

C#CCOP(=O)(O)OP(=O)(O)O:

C#CCOP(=O)([O-])OP(=O)(O)O: O, 307.5
C#CCOP(=O)(O)OP(=O)([O-])O: O, 308.6
[C-]#CCOP(=O)(O)OP(=O)(O)O: C, 344.3

O=CC1CC(C(=O)O)C1:

O=CC1CC(C(=O)[O-])C1: O, 338.7
O=C[C-]1CC(C(=O)O)C1: C, 362.4
O=CC1C[C-](C(=O)O)C1: C, 362.9